# Conformers, calculated (gas phase, atoms numbered as in the SMILES, hydrogens last, ±0.4 kJ/mol)

## CO[C@H]1NCC[C@@H](OC(F)(F)F)[C@@H]1[N+](=O)[O-]

conformer: shape | ΔE (kJ/mol)
- 1: C1-O2-C3-N4 74°; C6-C7-O8-C9 -101°; C7-O8-C9-F10 56°; C7-C13-N14-O15 -61°; O2 on C3 equatorial; O8 on C7 equatorial; N14 on C13 equatorial | 0.0
- 2: C1-O2-C3-N4 -63°; C6-C7-O8-C9 -99°; C7-O8-C9-F10 56°; C7-C13-N14-O15 -53°; O2 on C3 equatorial; O8 on C7 equatorial; N14 on C13 equatorial | 5.3
- 3: C1-O2-C3-N4 82°; C6-C7-O8-C9 -102°; C7-O8-C9-F10 56°; C7-C13-N14-O15 118°; O2 on C3 equatorial; O8 on C7 equatorial; N14 on C13 equatorial | 8.6
- 4: C1-O2-C3-N4 75°; C6-C7-O8-C9 41°; C7-O8-C9-F10 167°; C7-C13-N14-O15 -62°; O2 on C3 equatorial; O8 on C7 equatorial; N14 on C13 equatorial | 10.0

## CO[C@H]1NCC[C@]1(O)S[C@@H](c1nnn[nH]1)S(C)(=O)=O

- 1: C1-O2-C3-N4 66°; C6-C7-O8-H29 85°; C6-C7-S9-C10 -174°; C7-S9-C10-C11 106°; S9-C10-C11-N12 -29°; hydrogen bond O8-H···O2 1.99 Å; hydrogen bond N15-H···O19 2.10 Å | 0.0
- 2: C1-O2-C3-N4 92°; C6-C7-O8-H29 122°; C6-C7-S9-C10 163°; C7-S9-C10-C11 -77°; S9-C10-C11-N12 -138°; hydrogen bond O8-H···O2 1.81 Å; hydrogen bond N15-H···O8 1.84 Å | 1.8
- 3: C1-O2-C3-N4 82°; C6-C7-O8-H29 -84°; C6-C7-S9-C10 173°; C7-S9-C10-C11 132°; S9-C10-C11-N12 -104°; hydrogen bond O8-H···O19 2.06 Å; hydrogen bond N15-H···O18 2.23 Å | 11.4
- 4: C1-O2-C3-N4 73°; C6-C7-O8-H29 135°; C6-C7-S9-C10 178°; C7-S9-C10-C11 100°; S9-C10-C11-N12 -26°; hydrogen bond O8-H···O2 1.95 Å; hydrogen bond N15-H···O18 2.10 Å | 12.6
- 5: C1-O2-C3-N4 87°; C6-C7-O8-H29 111°; C6-C7-S9-C10 166°; C7-S9-C10-C11 89°; S9-C10-C11-N12 -105°; hydrogen bond O8-H···O2 1.81 Å; hydrogen bond N15-H···O19 2.26 Å | 13.0

## CO[C@H]1NCC[C@@]1(O)S[C@@H](c1nnn[nH]1)S(C)(=O)=O

- 1: C1-O2-C3-N4 62°; C6-C7-O8-H29 -178°; C6-C7-S9-C10 159°; C7-S9-C10-C11 84°; S9-C10-C11-N12 -78°; hydrogen bond O8-H···N12 2.01 Å; hydrogen bond N15-H···O19 2.23 Å | 0.0
- 2: C1-O2-C3-N4 67°; C6-C7-O8-H29 69°; C6-C7-S9-C10 -42°; C7-S9-C10-C11 162°; S9-C10-C11-N12 -120°; hydrogen bond O8-H···O19 1.86 Å | 9.1
- 3: C1-O2-C3-N4 80°; C6-C7-O8-H29 -179°; C6-C7-S9-C10 -95°; C7-S9-C10-C11 140°; S9-C10-C11-N12 -110°; hydrogen bond O8-H···O18 1.96 Å | 11.8
- 4: C1-O2-C3-N4 147°; C6-C7-O8-H29 92°; C6-C7-S9-C10 -171°; C7-S9-C10-C11 100°; S9-C10-C11-N12 -68°; hydrogen bond O8-H···N12 2.05 Å; hydrogen bond N15-H···O19 2.15 Å | 17.0
- 5: C1-O2-C3-N4 71°; C6-C7-O8-H29 -168°; C6-C7-S9-C10 -60°; C7-S9-C10-C11 110°; S9-C10-C11-N12 -96°; hydrogen bond N15-H···O18 2.24 Å | 20.7

## CO[C@H]1NCC[C@H]2[C@@H](Br)OCCN[C@]21P(C)C

- 1: C1-O2-C3-N4 65°; N13-C14-P15-C16 151°; O2 on C3 equatorial; C8 on C7 equatorial; N13 on C14 axial; P15 on C14 equatorial | 0.0
- 2: C1-O2-C3-N4 73°; N13-C14-P15-C16 150°; O2 on C3 equatorial; C8 on C7 equatorial; N13 on C14 axial; P15 on C14 equatorial | 0.0
- 3: C1-O2-C3-N4 135°; N13-C14-P15-C16 -62° | 2.2
- 4: C1-O2-C3-N4 69°; N13-C14-P15-C16 -177°; hydrogen bond N4-H···O10 2.25 Å | 3.4

## CO[C@H]1NCC[C@H]2[C@@H](Br)OCCN[C@@]21P(C)C

- 1: C1-O2-C3-N4 85°; N13-C14-P15-C16 -69°; O2 on C3 equatorial; C8 on C7 equatorial; N13 on C14 equatorial; P15 on C14 axial; hydrogen bond N13-H···O2 2.23 Å | 0.0
- 2: C1-O2-C3-N4 79°; N13-C14-P15-C16 11°; O2 on C3 equatorial; C8 on C7 equatorial; N13 on C14 equatorial; P15 on C14 axial | 3.1
- 3: C1-O2-C3-N4 76°; N13-C14-P15-C16 -151°; O2 on C3 equatorial; C8 on C7 equatorial; N13 on C14 equatorial; P15 on C14 axial | 9.6
- 4: C1-O2-C3-N4 144°; N13-C14-P15-C16 -172°; O2 on C3 equatorial; C8 on C7 equatorial; N13 on C14 equatorial; P15 on C14 axial | 21.6
- 5: C1-O2-C3-N4 144°; N13-C14-P15-C16 -154°; O2 on C3 equatorial; C8 on C7 equatorial; N13 on C14 equatorial; P15 on C14 axial | 21.7

## CO[C@H]1NCC[C@@H]2CCC[C@H](CO)[C@H]21

- 1: C1-O2-C3-N4 64°; C10-C11-C12-O13 -68°; C11-C12-O13-H34 175°; O2 on C3 axial; C8 on C7 equatorial; C11 on C14 equatorial; C6 on C7 equatorial; C12 on C11 equatorial; C3 on C14 equatorial | 0.0
- 2: C1-O2-C3-N4 65°; C10-C11-C12-O13 57°; C11-C12-O13-H34 -66°; O2 on C3 axial; C8 on C7 equatorial; C11 on C14 equatorial; C6 on C7 equatorial; C12 on C11 equatorial; C3 on C14 equatorial | 2.3
- 3: C1-O2-C3-N4 77°; C10-C11-C12-O13 160°; C11-C12-O13-H34 -176°; O2 on C3 axial; C8 on C7 equatorial; C11 on C14 equatorial; C6 on C7 equatorial; C12 on C11 equatorial; C3 on C14 equatorial | 4.6
- 4: C1-O2-C3-N4 -61°; C10-C11-C12-O13 150°; C11-C12-O13-H34 34°; O2 on C3 axial; C8 on C7 equatorial; C11 on C14 equatorial; C6 on C7 equatorial; C12 on C11 equatorial; C3 on C14 equatorial; hydrogen bond O13-H···O2 1.83 Å | 19.7